Proton affinities of NCC=CC=Cc1ccncc1 (computed, gas phase, 298.15 K, ±0.02 eV)

| ion formed | atom | proton affinity (eV) |
| --- | --- | --- |
| NCC=CC=Cc1cc[nH+]cc1 | N | 10.106 |
| [NH3+]CC=CC=Cc1ccncc1 | N | 9.464 |